Computed conformers (isolated molecules, atoms numbered as in the SMILES, hydrogens last, ±0.1 kcal/mol)

**O=C(O)/C=C/c1ccncc1**

conformer	shape	relative energy (kcal/mol)
1	O1-C2-O3-H12 0°; O1-C2-C4-C5 0°; C4-C5-C6-C7 179°	0.00
2	O1-C2-O3-H12 0°; O1-C2-C4-C5 180°; C4-C5-C6-C7 179°	0.39
3	O1-C2-O3-H12 -180°; O1-C2-C4-C5 -1°; C4-C5-C6-C7 3°	5.67
4	O1-C2-O3-H12 171°; O1-C2-C4-C5 158°; C4-C5-C6-C7 -6°	6.84

**O=C(O)/C=C\c1ccncc1**

conformer	shape	relative energy (kcal/mol)
1	O1-C2-O3-H12 0°; O1-C2-C4-C5 2°; C4-C5-C6-C7 -146°	0.00
2	O1-C2-O3-H12 0°; O1-C2-C4-C5 169°; C4-C5-C6-C7 -52°	0.96
3	O1-C2-O3-H12 180°; O1-C2-C4-C5 -147°; C4-C5-C6-C7 42°	3.96
4	O1-C2-O3-H12 -177°; O1-C2-C4-C5 27°; C4-C5-C6-C7 -152°	5.47

**O=C(OCC(F)(F)F)c1cccc(F)c1**

conformer	shape	relative energy (kcal/mol)
1	O1-C2-O3-C4 0°; C2-O3-C4-C5 177°; O3-C4-C5-F6 61°; O1-C2-C9-C10 179°	0.00
2	O1-C2-O3-C4 0°; C2-O3-C4-C5 -180°; O3-C4-C5-F6 -180°; O1-C2-C9-C10 0°	0.04
3	O1-C2-O3-C4 -4°; C2-O3-C4-C5 -104°; O3-C4-C5-F6 59°; O1-C2-C9-C10 0°	0.35

**C[C@H](Oc1n[nH]nc1Oc1cnsn1)S(N)(=O)=O**

conformer	shape	relative energy (kcal/mol)
1	C1-C2-O3-C4 147°; C2-O3-C4-N5 -19°; N7-C8-O9-C10 135°; C8-O9-C10-C11 -27°; C1-C2-S15-N16 55°; hydrogen bond N16-H···N12 2.29 Å	0.00
2	C1-C2-O3-C4 177°; C2-O3-C4-N5 123°; N7-C8-O9-C10 -44°; C8-O9-C10-C11 -34°; C1-C2-S15-N16 78°	3.17
3	C1-C2-O3-C4 -66°; C2-O3-C4-N5 -100°; N7-C8-O9-C10 -121°; C8-O9-C10-C11 -174°; C1-C2-S15-N16 167°; hydrogen bond N16-H···N5 2.22 Å	3.21
4	C1-C2-O3-C4 144°; C2-O3-C4-N5 135°; N7-C8-O9-C10 121°; C8-O9-C10-C11 170°; C1-C2-S15-N16 174°	3.75
5	C1-C2-O3-C4 163°; C2-O3-C4-N5 154°; N7-C8-O9-C10 -52°; C8-O9-C10-C11 -19°; C1-C2-S15-N16 59°	3.77

**C[Si](C)(C)c1c(Cl)c(O)cc2nnsc12**

conformer	shape	relative energy (kcal/mol)
1	C1-Si2-C5-C6 180°; C6-C8-O9-H25 0°	0.00
2	C1-Si2-C5-C6 0°; C6-C8-O9-H25 0°	1.24
3	C1-Si2-C5-C6 -180°; C6-C8-O9-H25 -180°	2.82
4	C1-Si2-C5-C6 0°; C6-C8-O9-H25 -180°	4.35

**CCCC(=O)C(=O)COc1ccccc1**

conformer	shape	relative energy (kcal/mol)
1	C1-C2-C3-C4 70°; C2-C3-C4-O5 10°; C3-C4-C6-O7 -47°; C4-C6-C8-O9 -35°; C6-C8-O9-C10 -58°	0.00
2	C1-C2-C3-C4 179°; C2-C3-C4-O5 0°; C3-C4-C6-O7 -1°; C4-C6-C8-O9 -179°; C6-C8-O9-C10 -76°	0.22
3	C1-C2-C3-C4 180°; C2-C3-C4-O5 0°; C3-C4-C6-O7 0°; C4-C6-C8-O9 -180°; C6-C8-O9-C10 -180°	0.37
4	C1-C2-C3-C4 -72°; C2-C3-C4-O5 -8°; C3-C4-C6-O7 0°; C4-C6-C8-O9 -180°; C6-C8-O9-C10 -180°	0.49
5	C1-C2-C3-C4 179°; C2-C3-C4-O5 100°; C3-C4-C6-O7 -6°; C4-C6-C8-O9 -179°; C6-C8-O9-C10 75°	0.52